## Computed geometry and vibrations of CC(C)(CC=O)c1nc(C(=O)O)cnc1[N+](=O)[O-], C10H11N3O5 (isolated molecules, Å, at the energy minimum)

29
CC(C)(CC=O)c1nc(C(=O)O)cnc1[N+](=O)[O-]
C 1.30 1.42 1.04
C 0.98 -0.05 0.75
C 0.81 -0.78 2.09
C 2.16 -0.67 -0.01
C 2.32 -0.21 -1.44
O 1.59 0.58 -1.98
C -0.33 -0.15 -0.02
N -1.15 0.89 0.03
C -2.32 0.85 -0.61
C -3.20 2.06 -0.51
O -4.28 2.12 -1.03
O -2.67 3.06 0.20
C -2.71 -0.26 -1.35
N -1.91 -1.33 -1.42
C -0.78 -1.25 -0.76
N 0.03 -2.48 -0.89
O 0.05 -3.22 0.09
O 0.61 -2.66 -1.94
H 2.26 1.47 1.56
H 0.55 1.86 1.69
H 1.37 2.00 0.12
H 0.00 -0.33 2.66
H 1.73 -0.69 2.67
H 0.60 -1.84 1.95
H 2.15 -1.77 -0.01
H 3.09 -0.41 0.51
H 3.17 -0.66 -1.99
H -1.79 2.76 0.50
H -3.65 -0.28 -1.88

Harmonic vibrations (cm^-1): 40, 54, 70, 86, 90, 126, 139, 156, 167, 192, 213, 235, 254, 284, 296, 300, 313, 370, 399, 416, 428, 492, 534, 570, 584, 608, 660, 699, 717, 723, 748, 772, 784, 833, 838, 861, 920, 956, 964, 965, 996, 1022, 1052, 1106, 1150, 1171, 1194, 1206, 1238, 1254, 1280, 1312, 1362, 1384, 1404, 1413, 1418, 1424, 1436, 1451, 1475, 1496, 1500, 1509, 1526, 1592, 1602, 1620, 1777, 1840, 2956, 3037, 3040, 3050, 3077, 3115, 3127, 3142, 3148, 3228, 3656
Zero-point energy: 135.3 kcal/mol
Entropy at 298.15 K (vibrations below 60 cm^-1 counted as 60): 546.0 J/(mol K)
Rotational constants (GHz): 0.660, 0.338, 0.285